**Bond lengths and angles (calculated, gas phase, atoms numbered as in the SMILES, hydrogens last)**

**ONC[C@@H]1NCO[C@@H]2CC[C@H]3CCC[C@H]3[C@@H]12**

bond	length (Å)
O1-N2	1.440
N2-C3	1.456
C3-C4	1.516
C4-N5	1.469
N5-C6	1.438
C6-O7	1.418
O7-C8	1.421
C8-C9	1.512
C9-C10	1.524
C10-C11	1.528
C11-C12	1.529
C12-C13	1.544
C13-C14	1.547
C14-C15	1.539
C15-C16	1.529
C16-C4	1.531
C16-C8	1.530
C15-C11	1.536

angle	value (degrees)
O1-N2-C3	107.1
N2-C3-C4	108.8
C3-C4-N5	108.7
C3-C4-C16	113.6
N5-C4-C16	110.8
C4-N5-C6	111.3
N5-C6-O7	113.9
C6-O7-C8	110.6
O7-C8-C9	108.9
O7-C8-C16	110.4
C9-C8-C16	111.6
C8-C9-C10	109.8
C9-C10-C11	111.7
C10-C11-C12	112.2

**NCc1ncc(C[C@@H](O)NOC(=O)[C@@H]2CCCNC[C@H]3CO[C@@H]32)o1**

bond	length (Å)
N1-C2	1.450
C2-C3	1.496
C3:N4	1.289
N4:C5	1.395
C5:C6	1.348
C6-C7	1.480
C7-C8	1.521
C8-O9	1.401
C8-N10	1.458
N10-O11	1.444
O11-C12	1.347
C12=O13	1.207
C12-C14	1.509
C14-C15	1.539
C15-C16	1.537
C16-C17	1.531
C17-N18	1.458
N18-C19	1.459
C19-C20	1.519
C20-C21	1.534
C21-O22	1.455
O22-C23	1.458
C6:O24	1.375
O24:C3	1.356
C23-C14	1.521
C23-C20	1.530

angle	value (degrees)
N1-C2-C3	114.4
C2-C3-N4	128.2
C2-C3-O24	117.4
N4-C3-O24	114.3
C3-N4-C5	104.2
N4-C5-C6	109.5
C5-C6-C7	135.4
C5-C6-O24	107.3
C7-C6-O24	117.3
C6-C7-C8	112.2
C7-C8-O9	108.0
C7-C8-N10	107.0
O9-C8-N10	113.8
C8-N10-O11	104.5

**NCc1ncc(C[C@@H](O)NOC(=O)[C@@H]2CCCNC[C@H]3CO[C@H]32)o1**

bond	length (Å)
N1-C2	1.449
C2-C3	1.496
C3:N4	1.289
N4:C5	1.395
C5:C6	1.348
C6-C7	1.479
C7-C8	1.528
C8-O9	1.401
C8-N10	1.459
N10-O11	1.444
O11-C12	1.347
C12=O13	1.202
C12-C14	1.514
C14-C15	1.535
C15-C16	1.527
C16-C17	1.541
C17-N18	1.459
N18-C19	1.454
C19-C20	1.510
C20-C21	1.530
C21-O22	1.448
O22-C23	1.456
C6:O24	1.375
O24:C3	1.357
C23-C14	1.522
C23-C20	1.549

angle	value (degrees)
N1-C2-C3	114.4
C2-C3-N4	128.2
C2-C3-O24	117.4
N4-C3-O24	114.3
C3-N4-C5	104.2
N4-C5-C6	109.6
C5-C6-C7	135.2
C5-C6-O24	107.3
C7-C6-O24	117.6
C6-C7-C8	113.7
C7-C8-O9	110.8
C7-C8-N10	110.7
O9-C8-N10	114.2
C8-N10-O11	105.3